Conformers (calculated, gas phase, atoms numbered as in the SMILES, hydrogens last, ±0.1 kcal/mol):

Cc1ccc(NC(=O)NC(=O)O)cc1

| conformer | shape | energy above the lowest (kcal/mol) |
| --- | --- | --- |
| 1 | C4-C5-N6-C7 -180°; C5-N6-C7-O8 0°; N6-C7-N9-C10 0°; C7-N9-C10-O11 0°; N9-C10-O12-H22 180°; hydrogen bond N6-H···O11 1.88 Å | 0.00 |
| 2 | C4-C5-N6-C7 63°; C5-N6-C7-O8 179°; N6-C7-N9-C10 -179°; C7-N9-C10-O11 180°; N9-C10-O12-H22 -1°; hydrogen bond O12-H···O8 1.67 Å | 2.46 |
| 3 | C4-C5-N6-C7 0°; C5-N6-C7-O8 0°; N6-C7-N9-C10 179°; C7-N9-C10-O11 -179°; N9-C10-O12-H22 0°; hydrogen bond O12-H···O8 1.68 Å | 3.58 |
| 4 | C4-C5-N6-C7 -1°; C5-N6-C7-O8 0°; N6-C7-N9-C10 1°; C7-N9-C10-O11 179°; N9-C10-O12-H22 180° | 4.83 |

C[Si](C)(C)c1nc(C#COB(O)[C@H]2C[C@H](CO)[C@H](O)N2)n[nH]1

| conformer | shape | energy above the lowest (kcal/mol) |
| --- | --- | --- |
| 1 | C1-Si2-C5-N6 177°; C9-O10-B11-O12 -179°; O10-B11-O12-H32 179°; O10-B11-C13-C14 178°; C14-C15-C16-O17 -171°; hydrogen bond O17-H···O19 2.08 Å; hydrogen bond O19-H···N6 1.91 Å | 0.00 |
| 2 | C1-Si2-C5-N6 -177°; C9-O10-B11-O12 0°; O10-B11-O12-H32 0°; O10-B11-C13-C14 -88°; C14-C15-C16-O17 -176°; hydrogen bond O17-H···O19 2.07 Å | 4.51 |
| 3 | C1-Si2-C5-N6 -177°; C9-O10-B11-O12 1°; O10-B11-O12-H32 0°; O10-B11-C13-C14 67°; C14-C15-C16-O17 66° | 6.18 |
| 4 | C1-Si2-C5-N6 -177°; C9-O10-B11-O12 178°; O10-B11-O12-H32 0°; O10-B11-C13-C14 70°; C14-C15-C16-O17 178° | 7.46 |
| 5 | C1-Si2-C5-N6 -179°; C9-O10-B11-O12 2°; O10-B11-O12-H32 179°; O10-B11-C13-C14 -25°; C14-C15-C16-O17 -166° | 10.28 |

C[Si](C)(C)c1nc(C#COB(O)[C@H]2C[C@H](CO)[C@@H](O)N2)n[nH]1

| conformer | shape | energy above the lowest (kcal/mol) |
| --- | --- | --- |
| 1 | C1-Si2-C5-N6 -62°; C9-O10-B11-O12 176°; O10-B11-O12-H32 0°; O10-B11-C13-C14 74°; C14-C15-C16-O17 -57°; hydrogen bond O17-H···N21 2.01 Å | 0.00 |
| 2 | C1-Si2-C5-N6 57°; C9-O10-B11-O12 -180°; O10-B11-O12-H32 -180°; O10-B11-C13-C14 -63°; C14-C15-C16-O17 68°; hydrogen bond O19-H···N21 2.04 Å | 2.87 |
| 3 | C1-Si2-C5-N6 55°; C9-O10-B11-O12 2°; O10-B11-O12-H32 -178°; O10-B11-C13-C14 94°; C14-C15-C16-O17 -175°; hydrogen bond O12-H···O19 1.97 Å | 3.58 |
| 4 | C1-Si2-C5-N6 -62°; C9-O10-B11-O12 0°; O10-B11-O12-H32 1°; O10-B11-C13-C14 -83°; C14-C15-C16-O17 -61° | 4.02 |
| 5 | C1-Si2-C5-N6 -62°; C9-O10-B11-O12 -177°; O10-B11-O12-H32 176°; O10-B11-C13-C14 44°; C14-C15-C16-O17 -55°; hydrogen bond O12-H···N20 2.29 Å | 5.57 |